Conformers (computed, gas phase, atoms numbered as in the SMILES, hydrogens last, machine-learned potential, ±0.1 kcal/mol)

C[C@@H]([C@@H]1CN[C@@H]2OCCC[C@@H]12)n1nc(NN)c(C(=O)O)n1:

conformer: shape | ΔE (kcal/mol)
- 1: C1-C2-C3-C4 -63°; C1-C2-N12-N13 -62°; N13-C14-N15-N16 20°; C14-N15-N16-H39 34°; C14-C17-C18-O19 1°; N5 on C6 equatorial; C3 on C11 equatorial; hydrogen bond N15-H···O19 2.29 Å | 0.00
- 2: C1-C2-C3-C4 -66°; C1-C2-N12-N13 125°; N13-C14-N15-N16 21°; C14-N15-N16-H39 34°; C14-C17-C18-O19 2°; N5 on C6 equatorial; C3 on C11 equatorial; hydrogen bond N15-H···O19 2.30 Å | 0.27
- 3: C1-C2-C3-C4 -66°; C1-C2-N12-N13 -58°; N13-C14-N15-N16 20°; C14-N15-N16-H39 34°; C14-C17-C18-O19 1°; N5 on C6 equatorial; C3 on C11 equatorial; hydrogen bond N15-H···O19 2.29 Å | 0.83
- 4: C1-C2-C3-C4 -68°; C1-C2-N12-N13 131°; N13-C14-N15-N16 20°; C14-N15-N16-H39 34°; C14-C17-C18-O19 2°; N5 on C6 equatorial; C3 on C11 equatorial; hydrogen bond N15-H···O19 2.29 Å | 1.14
- 5: C1-C2-C3-C4 -158°; C1-C2-N12-N13 154°; N13-C14-N15-N16 -19°; C14-N15-N16-H39 82°; C14-C17-C18-O19 -2°; N5 on C6 equatorial; C3 on C11 equatorial; hydrogen bond N15-H···O19 2.30 Å | 2.64

C[C@@H]([C@@H]1CN[C@@H]2OCCC[C@H]12)n1nc(NN)c(C(=O)O)n1:

- 1: C1-C2-C3-C4 -62°; C1-C2-N12-N13 -65°; N13-C14-N15-N16 -21°; C14-N15-N16-H39 -34°; C14-C17-C18-O19 -2°; N5 on C6 axial; C3 on C11 equatorial; hydrogen bond N15-H···O19 2.29 Å | 0.00
- 2: C1-C2-C3-C4 -63°; C1-C2-N12-N13 111°; N13-C14-N15-N16 -21°; C14-N15-N16-H39 -34°; C14-C17-C18-O19 -2°; N5 on C6 axial; C3 on C11 equatorial; hydrogen bond N15-H···O19 2.30 Å | 0.33
- 3: C1-C2-C3-C4 -61°; C1-C2-N12-N13 -62°; N13-C14-N15-N16 -21°; C14-N15-N16-H39 -34°; C14-C17-C18-O19 179°; N5 on C6 axial; C3 on C11 equatorial | 1.87
- 4: C1-C2-C3-C4 -61°; C1-C2-N12-N13 86°; N13-C14-N15-N16 -134°; C14-N15-N16-H39 -77°; C14-C17-C18-O19 1°; hydrogen bond N16-H···O19 2.14 Å | 4.45
- 5: C1-C2-C3-C4 -168°; C1-C2-N12-N13 170°; N13-C14-N15-N16 22°; C14-N15-N16-H39 35°; C14-C17-C18-O19 2°; hydrogen bond N15-H···O19 2.30 Å | 4.98